Geometry, calculated (gas phase, Å, at the energy minimum):

31
C12H16ClNO
H 1.9726 -4.3438 -0.5124
C 0.8471 -1.2707 -0.4233
H 2.5783 -3.8866 1.8412
H 0.2357 -2.9637 0.6781
C -0.5321 2.4739 0.3728
C -1.1135 1.8225 -0.7145
H -2.6799 1.9051 -2.1760
C -2.1267 4.2520 0.1824
H -3.5775 4.0751 -1.3816
C 0.9937 -2.5222 0.0425
N -0.1839 -0.3848 -0.1475
H 4.0165 -3.9789 0.8197
C 2.2328 -3.3261 -0.2124
H 0.3727 0.7311 -1.7899
H -0.5855 4.1924 1.6696
H -1.7981 -1.7404 0.0345
C 3.1206 -3.3962 1.0254
C -2.2118 2.4056 -1.3381
H 0.3110 2.0168 0.8725
Cl -2.7588 5.7623 0.7475
H 1.6142 -0.8554 -1.0686
O 3.5667 -2.1133 1.4248
H 2.7928 -1.5419 1.4327
H -0.9929 -1.2893 1.5492
C -0.5376 0.5249 -1.2239
H -1.2492 0.0622 -1.9219
C -1.3158 -0.9179 0.5782
H -2.0416 -0.1241 0.7370
C -1.0327 3.6864 0.8269
C -2.7239 3.6230 -0.8992
H 2.8068 -2.8777 -1.0256
SMILES: CN(/C=C/CCO)Cc1ccc(Cl)cc1